Bonds broken and formed, computed (isolated molecules, 298.15 K, bond dissociation enthalpies in kcal/mol, ±0.5 kcal/mol):

C#CC1COC(=O)C1 + methane (C) -> C#CC1COC(=O)C1C + hydrogen ([H][H]); broken C-H in C#CC1COC(=O)C1 97.1, C-H in methane (C) 104.7; formed C-C in C#CC1COC(=O)C1C 87.9, H-H in hydrogen ([H][H]) 104.1; ΔH 201.8 - 192.0 = 9.8 kcal/mol